Electron affinities of radicals, calculated (isolated molecules, 298.15 K, ±2 kJ/mol):

radical: anion; electron affinity (kJ/mol)
[CH2]C(=O)OCC(C)Cl: [CH2-]C(=O)OCC(C)Cl; 200.5
[CH2]C(=O)C(O)(C#N)Cc1ccc(C)cc1: [CH2-]C(=O)C(O)(C#N)Cc1ccc(C)cc1; 281.8
CC(=O)C([O])(C#N)Cc1ccc(C)cc1: CC(=O)C([O-])(C#N)Cc1ccc(C)cc1; 318.6
[CH2]S(=O)(=O)c1cc(O)cc(C2CC2)c1: [CH2-]S(=O)(=O)c1cc(O)cc(C2CC2)c1; 232.8
CS(=O)(=O)c1cc([O])cc(C2CC2)c1: CS(=O)(=O)c1cc([O-])cc(C2CC2)c1; 282.1